Vibrations of CN(C)[C@H]1C[C@H](C=O)C(=O)O1, C7H11NO3, calculated (gas phase, harmonic)

Harmonic vibrations (cm^-1): 48, 83, 101, 124, 180, 228, 246, 258, 277, 321, 401, 434, 489, 549, 584, 661, 698, 773, 807, 820, 927, 946, 972, 995, 1063, 1074, 1109, 1122, 1125, 1187, 1199, 1210, 1228, 1263, 1302, 1351, 1354, 1379, 1410, 1430, 1445, 1480, 1493, 1505, 1510, 1519, 1532, 1779, 1828, 2986, 2988, 3004, 3054, 3092, 3092, 3095, 3119, 3131, 3135, 3151
Zero-point energy: 476.5 kJ/mol
Entropy at 298.15 K (vibrations below 60 cm^-1 counted as 60): 428.6 J/(mol K)
Rotational constants (GHz): 2.081, 0.754, 0.655